## Geometry (calculated, gas phase, Å, at the energy minimum)

### CC(=O)NC#C[C@@H]1CS1, C6H7NOS

Rotational constants (GHz): 3.950, 0.543, 0.494

16
C6H7NOS
C 0.4337 0.0014 2.2545
H 0.9681 0.5895 -1.8968
N -1.3768 -0.6203 -1.2451
H 0.1460 1.1845 4.0921
C -0.7966 -0.4157 -0.0476
H -0.5334 1.9494 2.5700
O -1.3272 -0.8045 -3.4861
H 1.2538 -1.1385 -1.8049
H 1.1631 -0.3508 -3.4006
S 1.8002 1.2125 2.2590
C 0.1606 1.2513 3.0140
C 0.7681 -0.3598 -2.3915
H 0.6530 -0.8788 2.8432
H -2.3698 -0.7806 -1.2982
C -0.2338 -0.2265 1.0026
C -0.7090 -0.6131 -2.4647

### Brc1ccc(-c2ccco2)[nH]1, C8H6BrNO

Rotational constants (GHz): 2.698, 0.336, 0.299

17
C8H6BrNO
H -0.5196 3.8878 0.1544
H 2.3834 -3.3387 0.2169
C -0.6051 2.8198 0.0705
C -1.7602 2.1251 -0.1827
H -2.1416 0.0559 -0.3888
C 1.5900 -2.6197 0.1205
C -0.1395 0.6090 0.0136
C 0.4311 -0.7139 0.0321
N -1.4804 0.7915 -0.2163
Br -3.4960 2.7338 -0.4589
O -0.4389 -1.7424 -0.1868
C 1.6884 -1.1965 0.2264
H -0.2625 -3.8032 -0.2831
C 0.2882 -2.8949 -0.1287
H 2.5697 -0.6118 0.4194
C 0.4268 1.8528 0.1953
H 1.4662 2.0453 0.3962

### CCC/C=C\OC, C6H12O

Rotational constants (GHz): 4.856, 1.371, 1.199

19
C6H12O
H -0.6393 2.4857 1.1620
H 0.6366 -2.0507 -2.7092
H 1.9443 -2.6502 -1.6595
C 1.0904 0.7277 0.0072
O 0.5353 -1.4453 -0.7283
H 1.5616 1.6658 -0.2561
C 0.8812 -2.4077 -1.7066
H 1.1058 0.9478 2.1167
H 0.1799 -0.4298 1.5381
C 1.1311 -0.2342 -0.9140
C -0.8678 1.4481 1.4185
H -1.6263 0.9096 -0.5346
H 1.6272 -0.0970 -1.8686
H 0.2988 -3.2975 -1.4910
C 0.4155 0.6163 1.3381
C -1.9620 0.9215 0.5018
H -2.8588 1.5367 0.5624
H -2.2314 -0.0999 0.7719
H -1.2223 1.4529 2.4511